Computed conformers (isolated molecules, atoms numbered as in the SMILES, hydrogens last, machine-learned potential, ±0.1 kcal/mol):

O=C(CCO[C@H]1CCCC[C@H]2[C@H]3NCC[C@@H]3CO[C@@H]21)c1ccsc1

conformer,shape,ΔE (kcal/mol)
1,O1-C2-C3-C4 19°; C2-C3-C4-O5 72°; C3-C4-O5-C6 -163°; C4-O5-C6-C7 86°; O1-C2-C20-C21 177°,0.00
2,O1-C2-C3-C4 -62°; C2-C3-C4-O5 -58°; C3-C4-O5-C6 -64°; C4-O5-C6-C7 178°; O1-C2-C20-C21 5°,0.51
3,O1-C2-C3-C4 -109°; C2-C3-C4-O5 37°; C3-C4-O5-C6 100°; C4-O5-C6-C7 156°; O1-C2-C20-C21 -170°,1.00
4,O1-C2-C3-C4 -2°; C2-C3-C4-O5 177°; C3-C4-O5-C6 175°; C4-O5-C6-C7 138°; O1-C2-C20-C21 0°,1.54

O=C(CCO[C@H]1CCCC[C@H]2[C@@H]3NCC[C@H]3CO[C@H]21)c1ccsc1

conformer,shape,ΔE (kcal/mol)
1,O1-C2-C3-C4 57°; C2-C3-C4-O5 58°; C3-C4-O5-C6 179°; C4-O5-C6-C7 61°; O1-C2-C20-C21 -9°; C10 on C11 equatorial; N13 on C12 equatorial; C15 on C16 equatorial; C6 on C19 axial,0.00
2,O1-C2-C3-C4 -31°; C2-C3-C4-O5 -71°; C3-C4-O5-C6 156°; C4-O5-C6-C7 155°; O1-C2-C20-C21 2°,4.77
3,O1-C2-C3-C4 -32°; C2-C3-C4-O5 -81°; C3-C4-O5-C6 85°; C4-O5-C6-C7 138°; O1-C2-C20-C21 -178°,5.03
4,O1-C2-C3-C4 -98°; C2-C3-C4-O5 -177°; C3-C4-O5-C6 81°; C4-O5-C6-C7 76°; O1-C2-C20-C21 -177°; C10 on C11 equatorial; N13 on C12 equatorial; C15 on C16 equatorial; C6 on C19 axial,5.84
5,O1-C2-C3-C4 1°; C2-C3-C4-O5 -172°; C3-C4-O5-C6 -73°; C4-O5-C6-C7 107°; O1-C2-C20-C21 -180°; C10 on C11 equatorial; N13 on C12 equatorial; C15 on C16 equatorial; C6 on C19 axial,6.20

O=C(CCO[C@H]1CCCC[C@H]2[C@@H]3NCC[C@H]3CO[C@@H]21)c1ccsc1

conformer,shape,ΔE (kcal/mol)
1,O1-C2-C3-C4 -89°; C2-C3-C4-O5 -74°; C3-C4-O5-C6 147°; C4-O5-C6-C7 139°; O1-C2-C20-C21 -8°; C10 on C11 equatorial; N13 on C12 equatorial; C15 on C16 equatorial; C6 on C19 equatorial,0.00
2,O1-C2-C3-C4 81°; C2-C3-C4-O5 65°; C3-C4-O5-C6 -176°; C4-O5-C6-C7 118°; O1-C2-C20-C21 8°; C10 on C11 equatorial; N13 on C12 equatorial; C15 on C16 equatorial; C6 on C19 equatorial,2.56
3,O1-C2-C3-C4 -2°; C2-C3-C4-O5 179°; C3-C4-O5-C6 178°; C4-O5-C6-C7 128°; O1-C2-C20-C21 0°; C10 on C11 equatorial; N13 on C12 equatorial; C15 on C16 equatorial; C6 on C19 equatorial,3.01
4,O1-C2-C3-C4 -16°; C2-C3-C4-O5 -73°; C3-C4-O5-C6 168°; C4-O5-C6-C7 145°; O1-C2-C20-C21 -179°; C10 on C11 equatorial; N13 on C12 equatorial; C15 on C16 equatorial; C6 on C19 equatorial,3.70
5,O1-C2-C3-C4 1°; C2-C3-C4-O5 -177°; C3-C4-O5-C6 -79°; C4-O5-C6-C7 128°; O1-C2-C20-C21 -1°; C10 on C11 equatorial; N13 on C12 equatorial; C15 on C16 equatorial; C6 on C19 equatorial,4.13

O=C(CCOc1nsnc1[N+](=O)[O-])N[C@H]1CS[C@H]2NCO[C@H]2C1

conformer,shape,ΔE (kcal/mol)
1,O1-C2-C3-C4 -94°; C2-C3-C4-O5 -86°; C3-C4-O5-C6 177°; C4-O5-C6-N7 -10°; N9-C10-N11-O12 -24°; N14 on C15 axial; N19 on C18 equatorial; O21 on C22 axial; hydrogen bond N14-H···O21 2.15 Å,0.00
2,O1-C2-C3-C4 107°; C2-C3-C4-O5 73°; C3-C4-O5-C6 -150°; C4-O5-C6-N7 -10°; N9-C10-N11-O12 -15°,0.81
3,O1-C2-C3-C4 125°; C2-C3-C4-O5 70°; C3-C4-O5-C6 -174°; C4-O5-C6-N7 -11°; N9-C10-N11-O12 155°; N14 on C15 equatorial; N19 on C18 axial; O21 on C22 equatorial; hydrogen bond N14-H···O12 2.29 Å,3.61
4,O1-C2-C3-C4 -145°; C2-C3-C4-O5 -66°; C3-C4-O5-C6 -77°; C4-O5-C6-N7 -14°; N9-C10-N11-O12 -29°; N14 on C15 equatorial; N19 on C18 axial; O21 on C22 equatorial,4.38
5,O1-C2-C3-C4 -6°; C2-C3-C4-O5 -179°; C3-C4-O5-C6 180°; C4-O5-C6-N7 -1°; N9-C10-N11-O12 21°; N14 on C15 equatorial; N19 on C18 axial; O21 on C22 equatorial,6.58